## Bonds broken and formed, computed (isolated molecules, 298.15 K, bond dissociation enthalpies in kcal/mol, ±0.5 kcal/mol)

C=Cc1cccc(O)n1 + C (methane) -> CO (methanol) + C=Cc1ccccn1 (2-vinylpyridine); broken O-C in C=Cc1cccc(O)n1 114.7, C-H in C (methane) 104.7; formed O-C in CO (methanol) 91.8, C-H in C=Cc1ccccn1 (2-vinylpyridine) 106.7; ΔH 219.4 - 198.5 = 20.9 kcal/mol